# Enthalpies of isomers of C16H28ClNOS, computed (gas phase, 298.15 K, from a machine-learned potential, ±0.9 kcal/mol)

| isomer | relative enthalpy (kcal/mol) |
| --- | --- |
| CCO[C@H]1SC[C@H](Cl)[C@H]1[C@@H](C)[C@H]1CC[C@@H]2CCN[C@@H]2C1 | 0.0 |
| Cl[C@H]1CSC[C@H](C[C@H]2CCCCO2)[C@H]2CNCCC[C@@H]21 | 9.0 |